## Heats of reaction (calculated, isolated molecules, 298.15 K, ±2 to 5 kJ/mol)

reaction: heat of reaction (kJ/mol) | ΔG (kJ/mol) | log10 K
CS(=O)(=O)c1cc2cc([N+](=O)[O-])cc(CO)c2[nH]1 + O (water) -> CS(=O)(=O)c1cc2cccc(CO)c2[nH]1 + O[N+](=O)[O-] (nitric acid): 127 | 121 | -21.3
CO (methanol) + Cc1cccc2cc(S(C)(=O)=O)[nH]c12 -> CS(=O)(=O)c1cc2cccc(CO)c2[nH]1 + C (methane): -26 | -16 | 2.8
CC(=NO)c1cc(NCc2ccccc2)cc2ncsc12 + O (water) -> CC(=O)c1cc(NCc2ccccc2)cc2ncsc12 + NO (hydroxylamine): 30 | 24 | -4.3
CC(=O)c1cc(NC(Cl)c2ccccc2)cc2ncsc12 + Cl (hydrogen chloride) -> CC(=O)c1cc(NCc2ccccc2)cc2ncsc12 + ClCl (chlorine): 132 | 131 | -23.0
CS(=O)(=O)C(N)(Cl)C(=O)OCF + Cl (hydrogen chloride) -> CS(=O)(=O)C(N)C(=O)OCF + ClCl (chlorine): 107 | 102 | -17.9
CC(=O)OCF + CS(=O)(=O)CN -> CS(=O)(=O)C(N)C(=O)OCF + C (methane): 0 | 13 | -2.3
COC(=O)C(=O)C(=O)OCC(C)(C)C + [H][H] (hydrogen) -> COC(=O)C(O)C(=O)OCC(C)(C)C: -118 | -78 | 13.7
CC(C)(C)CO + COC(=O)C(O)C(=O)O -> COC(=O)C(O)C(=O)OCC(C)(C)C + O (water): -21 | -14 | 2.4
c1cnoc1 + O=C=O (carbon dioxide) -> O=C(O)c1ccon1: 34 | 79 | -13.8
O=C(O)c1cc(Cl)on1 + Cl (hydrogen chloride) -> O=C(O)c1ccon1 + ClCl (chlorine): 105 | 103 | -18.1
C#Cc1cnc(CCC)nc1 -> C#Cc1cnc(C2CC2)nc1 + [H][H] (hydrogen): 142 | 111 | -19.4
C#Cc1cnc(C2(Cl)CC2)nc1 + Cl (hydrogen chloride) -> C#Cc1cnc(C2CC2)nc1 + ClCl (chlorine): 96 | 94 | -16.5